Enthalpies of isomers of C4H11N3 (computed, isolated molecules, 298.15 K, machine-learned potential, ±0.014 eV)

isomer        relative enthalpy (eV)
CN(C)CC(=N)N  0.000
C/N=N/CN(C)C  1.541